## Calculated conformers of C1C[C@@H]2CC[C@H]2CCN1 (isolated molecules, atoms numbered as in the SMILES, hydrogens last, ±0.4 kJ/mol)

conformer: shape, relative energy (kJ/mol)
- 1: differs in other angles, 0.0
- 2: differs in other angles, 5.6